**Electron affinities of radicals (calculated, gas phase, 298.15 K, ±0.4 kcal/mol)**

radical,anion,electron affinity (kcal/mol)
C1CC(C2C[N]2)C1,C1CC(C2C[N-]2)C1,22.2
C1CC1C1C[N]1,C1CC1C1C[N-]1,22.6
C=C(C)C1C[N]1,C=C(C)C1C[N-]1,24.3
CC#CC1C[N]1,CC#CC1C[N-]1,25.4
C1[N]C1C1CO1,C1[N-]C1C1CO1,27.3
CC(=O)[C]1CN1,CC(=O)[C-]1CN1,34.6
CC(=O)C1C[N]1,CC(=O)C1C[N-]1,36.3
CC(=O)NC1C[N]1,CC(=O)NC1C[N-]1,38.1
O=C(O)[CH]N1CCN=N1,O=C(O)[CH-]N1CCN=N1,39.2
[CH2]C(=O)NC1CN1,[CH2-]C(=O)NC1CN1,39.9
[CH2]C(=O)C1CN1,[CH2-]C(=O)C1CN1,49.5
[SiH3]C1CN=N[N]1,[SiH3]C1CN=N[N-]1,49.8
CC(=O)[N]C1CN1,CC(=O)[N-]C1CN1,61.7
[O]B(O)N1CCN=N1,[O-]B(O)N1CCN=N1,81.8